# Calculated isomers (gas phase, 298.15 K)

## C12H19N3O (±0.7 kcal/mol)

| isomer | relative enthalpy (kcal/mol) |
| --- | --- |
| Cc1nnncc1OCC1CCCCCC1 | 57.5 |
| c1cc(C[C@]23COCC[C@@H]2CCCN3)n[nH]1 | 25.0 |
| CN(COc1cnccn1)C1CCCCC1 | 24.1 |
| CNCCNc1nccc2c1C[C@H](C)CO2 | 13.8 |
| NC(=O)[C@H]1CCC[C@H](NCc2cc[nH]c2)C1 | 0.0 |

## C14H28N2O3S2 (±0.3 kcal/mol)

| isomer | relative enthalpy (kcal/mol) |
| --- | --- |
| CN[C@H]1C[C@H](NO)[C@@H]2[C@H](S(C)(=O)=O)SC[C@@]2(C(C)(C)C)C1 | 23.8 |
| CN[C@H]1C[C@H](NO)[C@@H]2[C@H](S(C)(=O)=O)SC[C@]2(C(C)(C)C)C1 | 8.6 |
| CN[C@H]1C[C@H](NO)[C@H]2[C@H](S(C)(=O)=O)SC[C@@]2(C(C)(C)C)C1 | 8.0 |
| CN[C@H]1C[C@H](NO)[C@@H]2[C@@H](S(C)(=O)=O)SC[C@]2(C(C)(C)C)C1 | 0.0 |

## C11H14OS (±0.2 kcal/mol)

| isomer | relative enthalpy (kcal/mol) |
| --- | --- |
| CS/C=C/[C@H](O)Cc1ccccc1 | 0.7 |
| CS/C=C\[C@H](O)Cc1ccccc1 | 0.0 |

## C15H21N3O3 (±0.3 kcal/mol)

| isomer | relative enthalpy (kcal/mol) |
| --- | --- |
| COc1cc(C(=O)N[C@H]2CN[C@@H]3COCC[C@@H]3C2)ccn1 | 5.7 |
| COc1cc(C(=O)N[C@H]2CN[C@H]3COCC[C@@H]3C2)ccn1 | 0.2 |
| COc1cc(C(=O)N[C@H]2CN[C@H]3COCC[C@H]3C2)ccn1 | 0.1 |
| COc1cc(C(=O)N[C@H]2CN[C@@H]3COCC[C@H]3C2)ccn1 | 0.0 |

## C10H11ClF2N2OS (±0.3 kcal/mol)

| isomer | relative enthalpy (kcal/mol) |
| --- | --- |
| CS[C@](C)(F)Nc1cc(/C=N\O)c(F)cc1Cl | 1.8 |
| CS[C@](C)(F)Nc1cc(/C=N/O)c(F)cc1Cl | 0.0 |

## C4H9O3P (±0.18 kcal/mol)

| isomer | relative enthalpy (kcal/mol) |
| --- | --- |
| C/C=C\CP(=O)(O)O | 0.7 |
| C/C=C/CP(=O)(O)O | 0.0 |